# Computed reaction enthalpies from bond strengths (gas phase, 298.15 K, bond dissociation enthalpies in kJ/mol, ±3 kJ/mol)

CC(=O)NC(O)C(=O)OCC(N)=O + CCl (chloromethane) -> C (methane) + NC(=O)COC(=O)C(O)NC(=O)CCl
Broken: H-C in CC(=O)NC(O)C(=O)OCC(N)=O 412.9, C-Cl in CCl (chloromethane) 349.7
Formed: H-C in C (methane) 438.0, C-Cl in NC(=O)COC(=O)C(O)NC(=O)CCl 331.7
ΔH = 762.6 - 769.7 = -7.1 kJ/mol